Calculated conformers (gas phase, atoms numbered as in the SMILES, hydrogens last, ±0.4 kJ/mol):

C#CC/N=C/C=O

conformer,shape,relative energy (kJ/mol)
1,C2-C3-N4-C5 120°; N4-C5-C6-O7 -179°,0.0
2,C2-C3-N4-C5 -179°; N4-C5-C6-O7 179°,6.8

12
C#CC/N=C/C=O conformer 1, 0.0 kJ/mol
C 0.257 -2.130 2.194
C -0.265 -1.544 1.282
C -0.882 -0.836 0.161
N -0.373 0.529 0.082
C 0.218 0.855 -0.993
C 0.744 2.240 -1.113
O 1.307 2.632 -2.107
H 0.713 -2.643 3.003
H -0.713 -1.394 -0.765
H -1.957 -0.773 0.330
H 0.372 0.188 -1.845
H 0.580 2.875 -0.230

12
C#CC/N=C/C=O conformer 2, 6.8 kJ/mol
C 1.807 -0.365 2.699
C 0.977 -0.515 1.841
C -0.038 -0.716 0.810
N 0.074 0.279 -0.260
C -0.781 0.196 -1.195
C -0.697 1.183 -2.301
O -1.461 1.172 -3.238
H 2.543 -0.226 3.451
H 0.071 -1.717 0.387
H -1.030 -0.659 1.262
H -1.578 -0.551 -1.256
H 0.113 1.919 -2.199

CC(C)(C)CSC(=O)CC(N)=O

conformer,shape,relative energy (kJ/mol)
1,C1-C2-C5-S6 179°; C2-C5-S6-C7 101°; C5-S6-C7-O8 0°; S6-C7-C9-C10 125°; C7-C9-C10-N11 43°; hydrogen bond N11-H···O8 2.07 Å,0.0
2,C1-C2-C5-S6 -61°; C2-C5-S6-C7 -100°; C5-S6-C7-O8 -1°; S6-C7-C9-C10 131°; C7-C9-C10-N11 42°; hydrogen bond N11-H···O8 2.05 Å,0.4
3,C1-C2-C5-S6 178°; C2-C5-S6-C7 151°; C5-S6-C7-O8 1°; S6-C7-C9-C10 -127°; C7-C9-C10-N11 -44°; hydrogen bond N11-H···O8 2.07 Å,5.4
4,C1-C2-C5-S6 -63°; C2-C5-S6-C7 167°; C5-S6-C7-O8 -2°; S6-C7-C9-C10 132°; C7-C9-C10-N11 41°; hydrogen bond N11-H···O8 2.04 Å,5.5

CC(=O)CC[C@@H](Cl)C(C)(C)C

conformer,shape,relative energy (kJ/mol)
1,C1-C2-C4-C5 -173°; C2-C4-C5-C6 69°; C4-C5-C6-Cl7 65°; C5-C6-C8-C9 62°,0.0
2,C1-C2-C4-C5 174°; C2-C4-C5-C6 176°; C4-C5-C6-Cl7 63°; C5-C6-C8-C9 179°,4.0
3,C1-C2-C4-C5 147°; C2-C4-C5-C6 -93°; C4-C5-C6-Cl7 53°; C5-C6-C8-C9 176°,8.4
4,C1-C2-C4-C5 90°; C2-C4-C5-C6 178°; C4-C5-C6-Cl7 63°; C5-C6-C8-C9 178°,9.2

COc1ccc(/C=C/C=N/Cl)cc1

conformer,shape,relative energy (kJ/mol)
1,C1-O2-C3-C4 -1°; C5-C6-C7-C8 179°; C7-C8-C9-N10 179°,0.0
2,C1-O2-C3-C4 -180°; C5-C6-C7-C8 1°; C7-C8-C9-N10 3°,12.7
3,C1-O2-C3-C4 -180°; C5-C6-C7-C8 -174°; C7-C8-C9-N10 11°,13.9

COc1ccc(/C=C/C=N\Cl)cc1

conformer,shape,relative energy (kJ/mol)
1,C1-O2-C3-C4 -179°; C5-C6-C7-C8 1°; C7-C8-C9-N10 180°,0.0
2,C1-O2-C3-C4 0°; C5-C6-C7-C8 1°; C7-C8-C9-N10 180°,0.6
3,C1-O2-C3-C4 0°; C5-C6-C7-C8 -174°; C7-C8-C9-N10 19°,21.4

COc1ccc(/C=C\C=N/Cl)cc1

conformer,shape,relative energy (kJ/mol)
1,C1-O2-C3-C4 1°; C5-C6-C7-C8 -37°; C7-C8-C9-N10 168°,0.0
2,C1-O2-C3-C4 -1°; C5-C6-C7-C8 145°; C7-C8-C9-N10 169°,0.6